Tautomers (calculated, isolated molecules, 298.15 K, from a machine-learned potential, ±0.4 kcal/mol)

tautomer A       tautomer B       ΔH (A to B) (kcal/mol)  ΔG (A to B) (kcal/mol)
COC=CC(=N)CO     COC=CC(N)C=O     2.1                     1.4
COC=CC(N)=CO     COC=CC(N)C=O     -1.6                    -1.0
COC=CC=CO        COC=CCC=O        -4.4                    -4.7
CP(C)C(=CO)CC=N  CP(C)C(C=O)C=CN  -5.6                    -5.9
CP(C)C(C=O)CC=N  CP(C)C(C=O)C=CN  0.1                     0.2
CP(C)C(C=CN)=CO  CP(C)C(C=O)C=CN  -3.7                    -4.0
CP(C)C=CC=CO     CP(C)C=CCC=O     -2.7                    -3.3